A relaxed molecule: computed positions (Å); atoms in the order of the SMILES, hydrogens last

Cc1ccc([C@@H](CS(C)(=O)=O)C(=O)O)cc1

30
Cc1ccc([C@@H](CS(C)(=O)=O)C(=O)O)cc1
C -1.00 2.73 -2.89
C -0.58 1.59 -2.01
C 0.77 1.34 -1.76
C 1.16 0.27 -0.96
C 0.21 -0.57 -0.39
C 0.63 -1.69 0.55
C 0.18 -1.46 1.99
S 0.99 -0.09 2.79
C 0.09 1.35 2.30
O 0.78 -0.25 4.20
O 2.32 0.01 2.26
C 0.04 -2.99 0.05
O -0.96 -3.50 0.46
O 0.76 -3.49 -0.97
C -1.14 -0.33 -0.64
C -1.53 0.74 -1.44
H -1.27 2.37 -3.89
H -0.20 3.46 -3.00
H -1.87 3.24 -2.48
H 1.52 1.99 -2.18
H 2.21 0.11 -0.75
H 1.71 -1.77 0.52
H 0.45 -2.31 2.62
H -0.90 -1.32 2.07
H 0.55 2.17 2.84
H 0.18 1.50 1.22
H -0.95 1.24 2.60
H 0.30 -4.29 -1.26
H -1.89 -0.98 -0.21
H -2.58 0.91 -1.63

Bonds of each atom but hydrogen, with their lengths:
C1: C2 1.50, H17 1.10, H18 1.09, H19 1.09
C2: C1 1.50, C3 1.40, C16 1.40
C3: C2 1.40, C4 1.39, H20 1.08
C4: C3 1.39, C5 1.39, H21 1.08
C5: C4 1.39, C6 1.52, C15 1.39
C6: C5 1.52, C7 1.53, C12 1.51, H22 1.08
C7: C6 1.53, S8 1.78, H23 1.09, H24 1.09
S8: C7 1.78, C9 1.77, O10 1.43, O11 1.44
C9: S8 1.77, H25 1.08, H26 1.09, H27 1.09
O10: S8 1.43
O11: S8 1.44
C12: C6 1.51, O13 1.20, O14 1.34
O13: C12 1.20
O14: C12 1.34, H28 0.97
C15: C5 1.39, C16 1.39, H29 1.08
C16: C2 1.40, C15 1.39, H30 1.08

Double bonds: S8=O10, S8=O11, C12=O13
Aromatic bonds: C2:C3, C2:C16, C3:C4, C4:C5, C5:C15, C15:C16

C6 [C@@H]: H22, C7, C12 clockwise seen from C5